**Proton affinities (calculated, isolated molecules, 298.15 K, from a machine-learned potential, ±2 kJ/mol)**

COC(=O)CC(C)OC(C)=O

ion formed: atom | proton affinity (kJ/mol)
COC(=[OH+])CC(C)OC(C)=O: O | 897
COC(=O)CC(C)OC(C)=[OH+]: O | 897

CS(=O)C1NC1c1ccncc1

CS(=O)C1NC1c1cc[nH+]cc1: N | 949
CS(=O)C1[NH2+]C1c1ccncc1: N | 893
CS(=[OH+])C1NC1c1ccncc1: O | 877

C#CCC(=O)NCNC(C)=O

C#CCC(=O)NCNC(C)=[OH+]: O | 935
C#CCC(=[OH+])NCNC(C)=O: O | 935

CS(=O)C1CCO1

CS(=[OH+])C1CCO1: O | 897

OCC1CC(Br)CO1

OCC1CC(Br)C[OH+]1: O | 835
[OH2+]CC1CC(Br)CO1: O | 829

CN(C)c1ncccc1[N+](=O)[O-]

C[NH+](C)c1ncccc1[N+](=O)[O-]: N | 929
CN(C)c1[nH+]cccc1[N+](=O)[O-]: N | 919

N#Cc1ccc(C=COCC2CO2)cc1

[NH+]#Cc1ccc(C=COCC2CO2)cc1: N | 851
N#Cc1ccc(C=COCC2C[OH+]2)cc1: O | 810
N#Cc1ccc(C=C[OH+]CC2CO2)cc1: O | 786

CC(=O)c1ccnc(S)n1

CC(=O)c1ccnc(S)[nH+]1: N | 896
CC(=O)c1cc[nH+]c(S)n1: N | 882
CC(=[OH+])c1ccnc(S)n1: O | 840
CC(=O)c1ccnc([SH2+])n1: S | 754

CNC(=O)c1cnccc1COCN1CCCCCOC1

CNC(=O)c1cnccc1COC[NH+]1CCCCCOC1: N | 1014
CNC(=O)c1c[nH+]ccc1COCN1CCCCCOC1: N | 961
CNC(=O)c1cnccc1COCN1CCCCC[OH+]C1: O | 958
CNC(=[OH+])c1cnccc1COCN1CCCCCOC1: O | 950

CC(C)(C)c1ccc2c(O)c[nH]c2c1

CC(C)(C)c1ccc2c([OH2+])c[nH]c2c1: O | 776

O=C=Cc1cccs1

[OH+]=C=Cc1cccs1: O | 681